# Vibrations of C[S@](=O)CSSCC(C)(C)C, C7H16OS3 (computed, isolated molecules, harmonic)

Harmonic vibrations (cm^-1): 26, 42, 55, 97, 114, 167, 183, 219, 223, 236, 247, 280, 298, 310, 324, 333, 348, 388, 406, 440, 469, 530, 629, 693, 712, 737, 775, 804, 863, 933, 954, 954, 958, 963, 969, 1050, 1052, 1102, 1144, 1176, 1206, 1230, 1292, 1314, 1328, 1330, 1400, 1401, 1404, 1425, 1455, 1457, 1475, 1484, 1491, 1494, 1510, 1512, 1525, 3022, 3023, 3025, 3029, 3041, 3051, 3097, 3100, 3102, 3103, 3106, 3109, 3110, 3132, 3147, 3159
Zero-point energy: 140.5 kcal/mol
Entropy at 298.15 K (vibrations below 60 cm^-1 counted as 60): 508.2 J/(mol K)
Rotational constants (GHz): 1.148, 0.441, 0.383